Electron affinities of radicals, computed (isolated molecules, 298.15 K, machine-learned potential, ±1.9 kJ/mol)

radical	anion	electron affinity (kJ/mol)
CN(C)BCB([O])O	CN(C)BCB([O-])O	292.0